## Geometry of O=C(C[C@]12CCNCS[C@H]1CCCO2)[C@@]12CCC[C@@H]1CNCC2, C18H30N2O2S, computed (isolated molecules, Å, at the energy minimum)

Rotational constants (GHz): 0.409, 0.169, 0.163

53
C18H30N2O2S
C 0.059 0.046 -0.760
H 3.691 -2.844 2.306
H 3.456 -0.295 2.019
C -1.070 0.696 -1.567
C -0.744 2.137 -2.036
H -2.145 1.221 0.264
H 0.030 1.636 0.635
H -1.645 2.746 -1.940
C -1.361 -0.099 -2.877
N 2.529 -2.604 0.623
C -0.392 1.998 -3.516
H 2.768 -1.172 -0.828
O 1.786 1.347 2.381
C 1.520 0.287 1.449
H -3.846 -0.699 -0.038
C 2.939 -0.137 1.073
H -3.100 1.215 -1.197
C 0.761 0.920 0.260
H -0.517 -0.770 -3.047
C 0.691 1.863 3.120
H 0.626 1.616 -3.629
H 0.338 -1.504 1.336
O 0.337 -1.128 -0.913
S 1.695 -1.875 3.241
C 3.137 -1.358 0.178
N -2.686 -1.675 -1.492
H -1.824 -2.194 -1.391
H 0.032 2.625 -1.452
H 1.486 1.525 -0.295
H 4.216 -1.517 0.098
C 0.709 -0.846 2.117
H -0.456 2.943 -4.054
H -2.388 1.401 -4.051
C -2.618 -0.961 -2.762
H -1.002 -1.110 3.394
H 0.616 0.347 4.631
C -2.802 -0.753 -0.356
H 2.311 -3.945 2.169
H 1.583 -2.676 0.283
H 3.421 0.722 0.599
C -0.487 -0.291 2.893
H -0.010 2.394 2.463
C -1.392 0.951 -3.989
H -3.514 -0.342 -2.857
H -1.195 0.149 2.182
C -2.318 0.671 -0.665
H 1.129 2.599 3.791
C -0.045 0.779 3.878
H -2.242 -1.174 0.480
H -1.158 0.530 -4.966
H -0.905 1.213 4.392
C 2.649 -2.926 2.002
H -2.651 -1.685 -3.576